Calculated acidities of NC(=O)C1CNOC1 (isolated molecules, 298.15 K, from a machine-learned potential, ±1.9 kJ/mol)

| ion formed | atom | deprotonation enthalpy (kJ/mol) |
| --- | --- | --- |
| [NH-]C(=O)C1CNOC1 | N | 1486.8 |
| NC(=O)[C-]1CNOC1 | C | 1534.5 |